Calculated proton affinities (isolated molecules, 298.15 K, from a machine-learned potential, ±0.02 eV)

O=[N+]([O-])c1cc(-c2ccccc2)[nH]n1

| ion formed | atom | proton affinity (eV) |
| --- | --- | --- |
| O=[N+]([O-])c1cc(-c2ccccc2)[nH][nH+]1 | N | 8.914 |

O=[N+]([O-])c1cc(CF)n[nH]1

| ion formed | atom | proton affinity (eV) |
| --- | --- | --- |
| O=[N+]([O-])c1cc(CF)[nH+][nH]1 | N | 8.632 |